Isomers, calculated (gas phase, 298.15 K, machine-learned potential, ±0.4 kcal/mol)

C4H8N2

isomer: relative enthalpy (kcal/mol)
N#CCCCN: 0.0
CC(C)C=[N+]=[N-]: 32.1
C/N=C/C=C\N: 11.0
CN(C)CC#N: 12.4
N=C/C=C/CN: 18.5
C=C(C)/C=N/N: 28.4
NCC#CCN: 39.8
N/C=C\C=C/N: 12.5
NC=C=CCN: 36.6
C=CC/C=N\N: 36.0
C=C/C=N/CN: 20.4
N/N=C/C1CC1: 41.0

C8H13NO

C/C=C/[C@@H]1C[C@H]1NC(C)=O: 23.2
CO[C@H]1CC[C@H](C#N)CC1: 11.4
CC(=O)C[C@@H]1C[C@H]1/C=C\N: 29.3
CC(=O)[C@@H]1C[C@@H]1/C=C/CN: 34.6
CC[C@@H]1C[C@@H]1/C=C/C(N)=O: 17.1
CC(=O)N[C@@H]1C[C@H]1C1CC1: 31.6
N#CC[C@H]1CC[C@@H](O)CC1: 0.0
CO[C@@H]1CC[C@H](CC#N)C1: 15.5
NC(=O)[C@@H]1C[C@H]1C1CCC1: 22.5
C=CC[C@@H]1C[C@H]1NC(C)=O: 25.3
NC[C@@H]1C[C@@H]1/C=C/[C@H]1CO1: 65.5
N#C[C@@H]1CC[C@H](CCO)C1: 9.2